# Geometry (calculated, isolated molecules, Å, at the energy minimum)

22
C8H10O4
C -1.8527 -0.4235 -1.0927
C 4.8497 -1.0959 1.4574
C 0.1215 -0.6946 0.6658
H 4.9634 -2.0185 0.8945
H 1.2232 0.0543 2.2922
C 2.5701 -0.9405 0.9924
C 1.2030 -0.8132 1.6318
H -4.9967 2.0898 -2.7366
C -0.7786 -0.5722 -0.1228
H -3.6298 3.0361 -2.0835
O -2.3681 1.7690 -0.1848
O -3.5290 0.9681 -1.9337
H 5.0896 -0.2542 0.8134
H -1.4672 -0.5091 -2.1093
H -2.5930 -1.2167 -0.9806
H -4.7985 2.3020 -0.9742
O 3.5106 -0.9764 1.9510
C -4.2854 2.1841 -1.9247
H 1.0589 -1.6823 2.2753
O 2.8059 -1.0058 -0.1821
C -2.5808 0.9003 -0.9844
H 5.4841 -1.1009 2.3357
SMILES: COC(=O)CC#CCC(=O)OC

29
C13H14O2
C -2.0755 0.5178 0.0583
H -0.7678 1.3802 -2.3646
C 1.8376 -1.5193 -0.5298
H 2.1923 0.0231 2.2569
H 2.6320 -1.4556 -2.4785
C -0.0850 1.2190 -3.1949
H -0.0906 1.5960 3.1859
C -0.6438 1.2920 2.3056
C -1.4313 2.2188 1.6320
C 0.5605 -0.9091 -2.4932
H 0.3224 -0.8106 3.6488
H 0.4081 2.1438 -3.4698
C 0.3225 -1.0166 2.5777
H -0.6294 0.8050 -4.0391
O -0.5731 -1.2977 -2.6009
H 2.3805 -1.6807 2.6427
C -1.2842 -0.4047 0.7345
H -1.4877 3.2376 1.9891
C 1.7770 -0.9699 2.0766
O 0.9648 0.3296 -2.7940
H 1.4950 -2.7869 -2.1784
C 1.8618 -1.2762 0.6509
C -2.1522 1.8323 0.5064
H -0.0635 -2.0263 2.4363
H -1.2224 -1.4227 0.3733
C -0.5628 -0.0302 1.8676
C 1.7137 -1.7422 -1.9691
H -2.7721 2.5499 -0.0130
H -2.6264 0.2038 -0.8176
SMILES: COC(=O)CC#CCCc1ccccc1

18
C6H9NO2
C 0.0384 -0.5635 1.3160
C -0.0993 0.8300 0.9190
H 0.4499 3.9721 0.5002
H 0.4483 -4.7067 0.0606
H 0.5533 3.0776 -1.7164
O 0.2672 -2.7699 0.5839
N -0.3093 3.4800 -1.3729
H -1.0499 2.9171 -1.7715
C -0.2146 1.9826 0.5837
C -0.3473 3.3580 0.0831
H -0.8128 -0.8866 1.9165
C 0.3785 -3.7540 -0.4506
H -1.2854 3.7826 0.4385
H -0.4965 -3.7248 -1.0940
H 1.2670 -3.5719 -1.0492
O 0.1401 -1.2056 -1.0236
C 0.1508 -1.5087 0.1374
H 0.9216 -0.7084 1.9394
SMILES: COC(=O)CC#CCN

23
C8H11NO3
H -0.9590 3.6105 0.6895
H 2.0133 1.6035 -1.9931
C 0.9773 1.2757 -1.9034
C 0.6164 -2.5390 -0.4106
C 0.9087 -0.1108 -1.4527
H 1.5775 -3.0121 -0.2071
C 0.7901 -1.2196 -0.9990
O -0.6100 -1.5015 1.4091
N 0.2753 2.1159 -0.9497
H -0.1422 1.6835 -0.1460
C -0.5828 4.2315 -0.1203
H -1.0052 -4.8415 2.9040
H -0.5105 -3.1950 3.3886
O -0.2792 -3.7235 1.3936
H 0.0809 4.9910 0.2858
C -0.1600 -2.4869 0.8906
H -2.0186 -3.4303 2.4894
H 0.0829 -3.2061 -1.0887
H 0.5267 1.3835 -2.8905
C -1.0041 -3.7939 2.6281
C 0.1717 3.4495 -1.1659
H -1.4144 4.7398 -0.6027
O 0.6653 3.9760 -2.1492
SMILES: COC(=O)CC#CCNC(C)=O